Calculated positions (Å), a relaxed molecule. Atoms in no particular order

atom x y z
O1 -0.982 2.258 0.665
O2 2.092 -3.283 -1.870
C3 -1.398 1.106 -0.042
N4 1.185 -1.438 -1.108
H5 1.569 -1.085 -1.970
C6 -0.272 0.433 -0.761
N7 1.330 -2.804 -1.046
C8 0.110 -0.811 -0.473
H9 0.246 1.010 -1.519
H10 0.029 2.885 2.292
H11 -0.356 -1.417 0.289
H12 -2.142 1.460 -0.754
H13 -1.881 0.395 0.637
C14 -0.208 1.945 1.803
O15 0.728 -3.398 -0.173
H16 0.720 1.434 1.537
H17 -0.772 1.312 2.495

Bonds of each atom but hydrogen, with their lengths:
O1: C3 1.414, C14 1.411
O2: N7 1.220
C3: O1 1.414, C6 1.496, H12 1.089, H13 1.095
N4: H5 1.008, N7 1.375, C8 1.397
C6: C3 1.496, C8 1.333, H9 1.084
N7: O2 1.220, N4 1.375, O15 1.215
C8: N4 1.397, C6 1.333, H11 1.079
C14: O1 1.411, H10 1.086, H16 1.092, H17 1.094
O15: N7 1.215

Double bonds: C6=C8, N7=O15

C6=C8 E: C3 and N4 on opposite sides

SMILES: COC/C=C/N[N+](=O)[O-]

Atoms in the order of the SMILES: C14, O1, C3, C6, C8, N4, N7, O15, O2